Relaxed molecules: computed positions (Å); atoms in the order of the SMILES, hydrogens last

CP(C)CC[C@@H](Br)[N+](=O)[O-]

atom x y z
C1 -0.667 1.485 1.766
P2 0.857 0.477 1.584
C3 2.022 1.798 1.068
C4 0.541 -0.250 -0.086
C5 -0.486 -1.378 -0.032
C6 -0.675 -2.019 -1.386
Br7 -1.960 -3.454 -1.337
N8 -1.168 -1.002 -2.383
O9 -0.544 -0.923 -3.429
O10 -2.127 -0.321 -2.068
H11 -0.565 2.122 2.644
H12 -0.848 2.111 0.891
H13 -1.528 0.838 1.927
H14 2.229 2.450 1.915
H15 2.964 1.352 0.752
H16 1.618 2.399 0.251
H17 1.496 -0.634 -0.454
H18 0.215 0.539 -0.771
H19 -0.156 -2.159 0.653
H20 -1.454 -1.017 0.313
H21 0.236 -2.417 -1.816

CC(=O)OC[C@@H](C)CO

atom x y z
C1 -2.291 -0.430 -1.934
C2 -1.701 0.026 -0.635
O3 -1.936 1.088 -0.106
O4 -0.874 -0.899 -0.134
C5 -0.257 -0.622 1.142
C6 1.141 -0.053 0.983
C7 2.046 -0.993 0.197
C8 1.135 1.334 0.350
O9 0.377 2.274 1.078
H10 -1.494 -0.573 -2.661
H11 -2.994 0.313 -2.294
H12 -2.788 -1.387 -1.796
H13 -0.896 0.052 1.708
H14 -0.218 -1.589 1.639
H15 1.527 0.059 2.000
H16 3.059 -0.596 0.142
H17 2.094 -1.977 0.663
H18 1.678 -1.123 -0.821
H19 2.158 1.708 0.319
H20 0.787 1.266 -0.687
H21 -0.547 2.123 0.849